## Computed reaction energies (gas phase, 298.15 K, machine-learned potential, ±3 kJ/mol)

reaction	type	reaction enthalpy (kJ/mol)	ΔG (kJ/mol)
CCc1cnc(CN)nc1 + chlorine (ClCl) → CCc1cnc(C(N)Cl)nc1 + hydrogen chloride (Cl)	chlorination of a saturated carbon	-143	-139
CCc1cnc(CN)nc1 + chlorine (ClCl) → CCc1cnc(CN)nc1Cl + hydrogen chloride (Cl)	chlorination of the aromatic ring	-133	-130
CCc1cnc(CN)nc1 + nitric acid (O[N+](=O)[O-]) → CCc1cnc(CN)nc1[N+](=O)[O-] + water (O)	nitration of the aromatic ring with nitric acid	-112	-106
CCc1cnc(CN)nc1 + methane (C) → CCc1cnc(C)nc1 + methylamine (CN)	exchange of groups with methane	18	8
NC(=O)c1cc2cccc(Br)c2[nH]1 + methane (C) → Cc1cc2cccc(Br)c2[nH]1 + formamide (NC=O)	exchange of groups with methane	40	30
NC(=O)c1cc2cccc(Br)c2[nH]1 + water (O) → ammonia (N) + O=C(O)c1cc2cccc(Br)c2[nH]1	hydrolysis of the C(=O)-N bond	6	10
NC(=O)c1cc2cccc(Br)c2[nH]1 + nitric acid (O[N+](=O)[O-]) → NC(=O)c1[nH]c2c(Br)cccc2c1[N+](=O)[O-] + water (O)	nitration of the aromatic ring with nitric acid	-126	-115
NC(=O)c1cc2cccc(Br)c2[nH]1 + hydrogen chloride (Cl) → NC(=O)c1cc2cccc(Cl)c2[nH]1 + hydrogen bromide (Br)	exchange of bromine for chlorine	6	5
C=CC=CC(C=O)C(=O)O + ethylene (C=C) → O=CC(C(=O)O)C1C=CCCC1	Diels-Alder reaction with ethylene	-168	-108
C=CC=CC(C=O)C(=O)O + water (O) → C=CC=CC(C(=O)O)C(O)O	hydration of the carbonyl group	-42	8
C=CC=CC(C=O)C(=O)O + 1,3-butadiene (C=CC=C) → O=CC(C=CC1CC=CCC1)C(=O)O	Diels-Alder reaction with 1,3-butadiene	-150	-89
C=CC=CC(C=O)C(=O)O + hydrogen peroxide (OO) → C=CC=CC(C(=O)O)C(=O)O + water (O)	oxidation of the C(=O)-H group with hydrogen peroxide	-364	-358
C=CCNS(=O)(=O)COC(C)=O + water (O) → CC(=O)OCS(=O)(=O)NCCCO	addition of water to the C=C bond	-49	-1
C=CCNS(=O)(=O)COC(C)=O + chlorine (ClCl) → C=CC(Cl)NS(=O)(=O)COC(C)=O + hydrogen chloride (Cl)	chlorination of a saturated carbon	-120	-118
C=CCNS(=O)(=O)COC(C)=O + bromine (BrBr) → CC(=O)OCS(=O)(=O)NCC(Br)CBr	addition of bromine to the C=C bond	-125	-74
C=CCNS(=O)(=O)COC(C)=O + hydrogen chloride (Cl) → CC(=O)OCS(=O)(=O)NCCCCl	addition of hydrogen chloride to the C=C bond	-62	-18